**Enthalpies of homolysis (computed, isolated molecules, 298.15 K, ±0.4 kcal/mol)**

C[Si](C)(C)C(O)S:

bond	radicals formed	enthalpy of homolysis (kcal/mol)
C-Si	methyl radical, [CH3] + C[Si](C)C(O)S	93.1
C-Si	C[Si](C)C + O[CH]S	82.3
C-O	C[Si](C)(C)[CH]S + hydroxyl radical, [OH]	83.1
C-S	C[Si](C)(C)[CH]O + sulfanyl radical, [SH]	69.4
C-H	[CH2][Si](C)(C)C(O)S + hydrogen atom, [H]	101.1
C-H	C[Si](C)(C)[C](O)S + hydrogen atom, [H]	87.6
O-H	C[Si](C)(C)C([O])S + hydrogen atom, [H]	94.3
S-H	C[Si](C)(C)C(O)[S] + hydrogen atom, [H]	83.3

N#CC(O)S:

bond	radicals formed	enthalpy of homolysis (kcal/mol)
C-C	[C]#N + O[CH]S	106.9
C-O	N#C[CH]S + hydroxyl radical, [OH]	78.3
C-S	N#C[CH]O + sulfanyl radical, [SH]	60.2
C-H	N#C[C](O)S + hydrogen atom, [H]	84.9
O-H	N#CC([O])S + hydrogen atom, [H]	105.5
S-H	N#CC(O)[S] + hydrogen atom, [H]	88.8